## Calculated geometry and vibrations (isolated molecules, Å, at the energy minimum)

### CCN1CN[C@H]2C[C@@H](NC(=O)c3cccnc3C(=O)OC)[C@@H]21, C15H20N4O3

Vibrational wavenumbers, cm⁻¹: 9, 24, 37, 44, 51, 83, 93, 117, 126, 150, 156, 164, 183, 201, 222, 234, 265, 282, 308, 323, 372, 386, 407, 422, 434, 441, 497, 530, 546, 578, 606, 639, 663, 670, 729, 758, 762, 806, 820, 824, 825, 843, 859, 867, 891, 937, 966, 981, 983, 1002, 1006, 1015, 1056, 1059, 1074, 1082, 1110, 1114, 1131, 1139, 1153, 1162, 1172, 1184, 1186, 1198, 1214, 1220, 1227, 1240, 1245, 1256, 1264, 1279, 1314, 1326, 1331, 1353, 1370, 1376, 1398, 1417, 1424, 1451, 1460, 1466, 1480, 1490, 1497, 1498, 1499, 1502, 1505, 1515, 1535, 1605, 1608, 1632, 1722, 1763, 2883, 2923, 2969, 3003, 3042, 3061, 3069, 3074, 3078, 3117, 3130, 3138, 3151, 3154, 3182, 3190, 3206, 3219, 3537, 3546
Zero-point energy: 915.8 kJ/mol
Entropy at 298.15 K (vibrations below 60 cm^-1 counted as 60): 623.7 J/(mol K)
Rotational constants (GHz): 0.459, 0.169, 0.137

42
CCN1CN[C@H]2C[C@@H](NC(=O)c3cccnc3C(=O)OC)[C@@H]21
C 1.381 2.509 1.899
C -0.020 2.930 2.298
N -0.771 1.799 2.815
C -2.171 2.192 3.174
N -3.062 1.000 2.985
C -2.119 -0.020 2.556
C -2.017 -1.059 1.409
C -0.525 -0.559 1.311
N 0.107 -0.579 0.025
C 1.389 -0.964 -0.140
O 2.118 -1.306 0.780
C 1.953 -0.914 -1.541
C 3.325 -0.666 -1.608
C 3.960 -0.613 -2.835
C 3.205 -0.848 -3.977
N 1.907 -1.136 -3.944
C 1.296 -1.154 -2.754
C -0.171 -1.457 -2.883
O -1.059 -0.721 -2.511
O -0.379 -2.613 -3.494
C -1.759 -2.928 -3.728
C -1.092 0.782 1.840
H 1.349 1.753 1.115
H 1.944 3.362 1.523
H 1.910 2.086 2.751
H 0.024 3.694 3.077
H -0.541 3.376 1.434
H -2.203 2.566 4.197
H -2.507 2.988 2.497
H -3.490 0.758 3.867
H -1.625 -0.487 3.415
H -2.177 -2.107 1.647
H -2.574 -0.775 0.517
H 0.121 -1.061 2.024
H -0.423 -0.285 -0.783
H 3.861 -0.527 -0.680
H 5.017 -0.407 -2.910
H 3.658 -0.819 -4.959
H -2.212 -2.169 -4.359
H -2.296 -2.983 -2.785
H -1.752 -3.890 -4.226
H -1.579 1.245 0.960

### CCN1CNC[C@]2(CN)[C@H]1CCN(C(C)(C)C)[C@@H]2N, C14H31N5

Vibrational wavenumbers, cm⁻¹: 56, 63, 82, 96, 108, 145, 155, 190, 207, 213, 224, 230, 240, 254, 278, 289, 311, 326, 342, 345, 351, 364, 370, 398, 405, 415, 424, 439, 464, 465, 497, 523, 546, 560, 625, 634, 661, 747, 780, 795, 827, 833, 848, 856, 865, 899, 921, 923, 930, 940, 949, 957, 977, 1003, 1023, 1041, 1045, 1048, 1060, 1066, 1085, 1102, 1116, 1120, 1124, 1136, 1168, 1183, 1204, 1212, 1225, 1233, 1242, 1250, 1252, 1264, 1286, 1314, 1321, 1341, 1357, 1364, 1370, 1380, 1383, 1389, 1394, 1396, 1400, 1406, 1412, 1415, 1417, 1423, 1429, 1438, 1480, 1482, 1486, 1490, 1492, 1495, 1502, 1505, 1507, 1510, 1511, 1519, 1524, 1526, 1528, 1632, 1661, 2902, 2944, 2956, 2996, 3032, 3034, 3036, 3041, 3042, 3042, 3065, 3078, 3082, 3082, 3097, 3100, 3105, 3109, 3110, 3112, 3116, 3118, 3122, 3123, 3126, 3128, 3478, 3514, 3524, 3591, 3603
Zero-point energy: 1216.8 kJ/mol
Entropy at 298.15 K (vibrations below 60 cm^-1 counted as 60): 584.9 J/(mol K)
Rotational constants (GHz): 0.567, 0.300, 0.259

50
CCN1CNC[C@]2(CN)[C@H]1CCN(C(C)(C)C)[C@@H]2N
C 0.606 1.276 -4.164
C -0.545 1.213 -3.162
N -0.209 1.455 -1.758
C 0.163 2.860 -1.546
N 0.240 3.218 -0.156
C 1.172 2.349 0.547
C 1.014 0.837 0.298
C 2.324 0.154 0.760
N 2.764 0.398 2.128
C 0.851 0.588 -1.219
C 0.567 -0.889 -1.471
C -0.594 -1.387 -0.628
N -0.309 -1.174 0.785
C -1.105 -2.024 1.701
C -0.946 -1.558 3.146
C -0.536 -3.445 1.625
C -2.603 -2.082 1.365
C -0.172 0.251 1.098
N -1.370 1.083 0.961
H 1.358 0.512 -3.966
H 1.100 2.246 -4.151
H 0.224 1.111 -5.171
H -1.042 0.246 -3.240
H -1.295 1.960 -3.430
H 1.143 3.076 -1.998
H -0.584 3.483 -2.038
H -0.669 3.078 0.265
H 1.087 2.560 1.613
H 2.185 2.631 0.235
H 2.232 -0.923 0.645
H 3.124 0.488 0.095
H 2.102 0.031 2.797
H 2.868 1.385 2.316
H 1.814 0.847 -1.694
H 1.458 -1.463 -1.216
H 0.370 -1.074 -2.526
H -0.731 -2.452 -0.805
H -1.522 -0.891 -0.948
H -1.420 -2.287 3.803
H -1.416 -0.592 3.334
H 0.108 -1.495 3.421
H -0.614 -3.863 0.623
H 0.515 -3.437 1.910
H -1.080 -4.106 2.300
H -2.771 -2.457 0.356
H -3.107 -2.758 2.056
H -3.081 -1.107 1.445
H 0.114 0.320 2.145
H -1.662 1.102 -0.010
H -2.121 0.707 1.522

### CCN1CNC[C@H]2CC[C@H](F)[C@@H](C(=O)Oc3ccccn3)[C@@H]21, C16H22FN3O2

Vibrational wavenumbers, cm⁻¹: 24, 28, 48, 71, 76, 92, 100, 125, 155, 157, 184, 221, 239, 256, 266, 298, 307, 349, 369, 371, 404, 418, 424, 441, 452, 494, 515, 525, 582, 602, 612, 630, 660, 735, 739, 755, 764, 805, 813, 820, 848, 871, 889, 899, 913, 946, 964, 980, 987, 1006, 1009, 1011, 1014, 1041, 1058, 1067, 1076, 1092, 1118, 1122, 1131, 1135, 1141, 1148, 1165, 1166, 1175, 1192, 1200, 1207, 1243, 1258, 1278, 1290, 1295, 1306, 1328, 1332, 1341, 1353, 1358, 1364, 1376, 1384, 1393, 1398, 1405, 1408, 1416, 1424, 1428, 1467, 1480, 1490, 1494, 1498, 1505, 1505, 1508, 1510, 1520, 1628, 1641, 1815, 2950, 2983, 3004, 3011, 3022, 3041, 3041, 3048, 3066, 3076, 3081, 3093, 3102, 3107, 3123, 3132, 3139, 3182, 3198, 3217, 3231, 3530
Zero-point energy: 982.8 kJ/mol
Entropy at 298.15 K (vibrations below 60 cm^-1 counted as 60): 597.6 J/(mol K)
Rotational constants (GHz): 0.469, 0.197, 0.151

44
CCN1CNC[C@H]2CC[C@H](F)[C@@H](C(=O)Oc3ccccn3)[C@@H]21
C 2.999 -0.220 0.696
C 1.999 0.552 -0.149
N 1.106 -0.350 -0.879
C 1.763 -0.960 -2.035
N 2.031 -0.071 -3.156
C 0.822 0.619 -3.588
C 0.033 1.280 -2.455
C -1.321 1.785 -2.938
C -2.171 2.317 -1.788
C -2.337 1.257 -0.725
F -3.071 1.784 0.339
C -0.995 0.794 -0.189
C -1.190 -0.301 0.830
O -1.863 -1.278 0.661
O -0.486 -0.038 1.962
C -0.535 -0.970 2.988
C -1.751 -1.312 3.570
C -1.713 -2.191 4.638
C -0.483 -2.678 5.070
C 0.660 -2.257 4.410
N 0.643 -1.409 3.373
C -0.149 0.244 -1.342
H 2.472 -0.852 1.407
H 3.629 0.476 1.249
H 3.654 -0.842 0.088
H 2.526 1.248 -0.818
H 1.400 1.163 0.521
H 2.699 -1.409 -1.715
H 1.109 -1.755 -2.396
H 2.746 0.600 -2.908
H 1.084 1.351 -4.353
H 0.173 -0.124 -4.065
H 0.610 2.123 -2.057
H -1.187 2.561 -3.693
H -1.849 0.960 -3.427
H -1.691 3.187 -1.333
H -3.155 2.630 -2.138
H -2.900 0.400 -1.099
H -0.511 1.648 0.283
H -2.675 -0.906 3.189
H -2.629 -2.493 5.125
H -0.411 -3.364 5.900
H 1.637 -2.608 4.714
H -0.721 -0.591 -1.769

### CCN1COC[C@H](OC)C1, C7H15NO2

Vibrational wavenumbers, cm⁻¹: 52, 59, 108, 141, 193, 224, 255, 296, 327, 354, 385, 472, 478, 515, 539, 679, 812, 816, 907, 920, 947, 990, 1019, 1064, 1086, 1101, 1110, 1136, 1149, 1164, 1185, 1213, 1236, 1245, 1265, 1319, 1333, 1344, 1349, 1379, 1389, 1399, 1412, 1425, 1427, 1482, 1490, 1495, 1504, 1505, 1509, 1514, 1518, 1523, 2983, 2989, 3002, 3006, 3012, 3038, 3046, 3065, 3071, 3106, 3110, 3120, 3129, 3140, 3151
Zero-point energy: 590.5 kJ/mol
Entropy at 298.15 K (vibrations below 60 cm^-1 counted as 60): 423.3 J/(mol K)
Rotational constants (GHz): 2.619, 0.799, 0.705

25
CCN1COC[C@H](OC)C1
C 2.320 1.682 1.777
C 1.092 1.410 0.929
N 1.340 0.385 -0.088
C 1.491 -0.938 0.449
O 0.291 -1.479 0.993
C -0.687 -1.611 -0.023
C -0.991 -0.254 -0.652
O -1.831 -0.372 -1.781
C -3.185 -0.600 -1.452
C 0.318 0.361 -1.131
H 3.171 1.932 1.145
H 2.129 2.514 2.453
H 2.589 0.823 2.390
H 0.819 2.319 0.393
H 0.246 1.150 1.577
H 1.839 -1.593 -0.357
H 2.212 -0.941 1.260
H -0.329 -2.284 -0.814
H -1.565 -2.055 0.441
H -1.462 0.393 0.098
H -3.567 0.191 -0.799
H -3.743 -0.595 -2.383
H -3.331 -1.563 -0.958
H 0.149 1.371 -1.502
H 0.685 -0.245 -1.964

### CCN1COC[C@H](S[C@H](C[C@H](O)c2ccccc2)OCCNC)C1, C18H30N2O3S

Vibrational wavenumbers, cm⁻¹: 12, 17, 19, 21, 26, 40, 55, 71, 82, 90, 96, 105, 126, 144, 161, 195, 206, 220, 226, 246, 253, 272, 284, 297, 309, 320, 334, 361, 370, 383, 410, 425, 446, 463, 488, 519, 532, 555, 578, 626, 630, 660, 713, 755, 776, 805, 807, 816, 842, 855, 863, 868, 895, 928, 933, 934, 935, 961, 982, 987, 992, 1008, 1018, 1038, 1048, 1073, 1076, 1082, 1086, 1092, 1099, 1107, 1115, 1118, 1135, 1141, 1153, 1171, 1173, 1179, 1195, 1199, 1206, 1223, 1229, 1230, 1254, 1258, 1264, 1274, 1299, 1310, 1314, 1318, 1319, 1337, 1342, 1350, 1352, 1368, 1386, 1393, 1396, 1399, 1413, 1417, 1420, 1427, 1438, 1461, 1462, 1489, 1494, 1500, 1500, 1502, 1510, 1514, 1514, 1519, 1523, 1526, 1530, 1531, 1634, 1654, 2944, 2953, 2956, 2965, 3006, 3008, 3016, 3028, 3033, 3045, 3050, 3057, 3059, 3068, 3071, 3073, 3083, 3092, 3113, 3123, 3125, 3126, 3130, 3170, 3180, 3189, 3198, 3208, 3535, 3834
Zero-point energy: 1237.3 kJ/mol
Entropy at 298.15 K (vibrations below 60 cm^-1 counted as 60): 726.7 J/(mol K)
Rotational constants (GHz): 0.222, 0.116, 0.082

54
CCN1COC[C@H](S[C@H](C[C@H](O)c2ccccc2)OCCNC)C1
C -5.654 3.295 -0.181
C -4.373 3.889 0.376
N -3.517 2.866 0.969
C -2.397 3.428 1.691
O -1.284 3.701 0.858
C -0.682 2.487 0.418
C -1.703 1.345 0.349
S -1.226 0.061 -0.833
C 0.194 -0.673 0.072
C 1.520 -0.241 -0.521
C 2.699 -0.677 0.338
O 2.513 -0.041 1.602
C 4.010 -0.295 -0.302
C 4.467 1.022 -0.251
C 5.658 1.376 -0.874
C 6.402 0.419 -1.557
C 5.952 -0.896 -1.611
C 4.762 -1.249 -0.983
O 0.147 -2.072 0.015
C -0.831 -2.649 0.872
C -0.832 -4.135 0.620
N -1.266 -4.419 -0.734
C -1.157 -5.831 -1.056
C -3.053 1.918 -0.054
H -5.458 2.631 -1.021
H -6.172 2.727 0.591
H -6.313 4.087 -0.534
H -3.840 4.436 -0.415
H -4.621 4.604 1.161
H -2.698 4.372 2.137
H -2.090 2.745 2.487
H -0.289 2.678 -0.580
H 0.148 2.218 1.080
H -1.806 0.857 1.321
H 0.112 -0.328 1.108
H 1.541 0.845 -0.617
H 1.615 -0.666 -1.521
H 2.664 -1.763 0.460
H 3.274 -0.245 2.151
H 3.888 1.763 0.284
H 6.005 2.398 -0.827
H 7.329 0.695 -2.039
H 6.528 -1.645 -2.135
H 4.415 -2.275 -1.018
H -1.813 -2.226 0.645
H -0.573 -2.433 1.913
H -1.526 -4.609 1.317
H 0.172 -4.535 0.835
H -0.693 -3.877 -1.368
H -0.156 -6.245 -0.873
H -1.411 -5.989 -2.102
H -1.865 -6.395 -0.450
H -2.932 2.427 -1.023
H -3.782 1.120 -0.187